**Electron affinities of radicals, calculated (isolated molecules, 298.15 K, from a machine-learned potential, ±1.9 kJ/mol)**

| radical | anion | electron affinity (kJ/mol) |
| --- | --- | --- |
| [NH]CC(CF)C1CO1 | [NH-]CC(CF)C1CO1 | 110.6 |